## Computed bond lengths and angles (gas phase, atoms numbered as in the SMILES, hydrogens last)

### C=Cc1cccc(OCNC(C)=O)c1

{"bond": "C1=C2", "length_angstrom": 1.337}
{"bond": "C2-C3", "length_angstrom": 1.469}
{"bond": "C3:C4", "length_angstrom": 1.393}
{"bond": "C4:C5", "length_angstrom": 1.393}
{"bond": "C5:C6", "length_angstrom": 1.384}
{"bond": "C6:C7", "length_angstrom": 1.397}
{"bond": "C7-O8", "length_angstrom": 1.372}
{"bond": "O8-C9", "length_angstrom": 1.411}
{"bond": "C9-N10", "length_angstrom": 1.437}
{"bond": "N10-C11", "length_angstrom": 1.364}
{"bond": "C11-C12", "length_angstrom": 1.506}
{"bond": "C11=O13", "length_angstrom": 1.219}
{"bond": "C7:C14", "length_angstrom": 1.385}
{"bond": "C14:C3", "length_angstrom": 1.403}

{"angle": "C1-C2-C3", "value_degrees": 126.3}
{"angle": "C2-C3-C4", "value_degrees": 119.3}
{"angle": "C2-C3-C14", "value_degrees": 121.4}
{"angle": "C4-C3-C14", "value_degrees": 119.3}
{"angle": "C3-C4-C5", "value_degrees": 120.3}
{"angle": "C4-C5-C6", "value_degrees": 120.5}
{"angle": "C5-C6-C7", "value_degrees": 119.3}
{"angle": "C6-C7-O8", "value_degrees": 115.0}
{"angle": "C6-C7-C14", "value_degrees": 120.8}
{"angle": "O8-C7-C14", "value_degrees": 124.2}
{"angle": "C7-O8-C9", "value_degrees": 118.4}
{"angle": "O8-C9-N10", "value_degrees": 112.2}
{"angle": "C9-N10-C11", "value_degrees": 123.8}
{"angle": "N10-C11-C12", "value_degrees": 115.5}

### C[C@H]1[C@H](S)CS[C@H]2[C@@]1(C#N)CC[C@H]1[C@@H](F)SCC[C@]12OC(F)(F)F

{"bond": "C1-C2", "length_angstrom": 1.533}
{"bond": "C2-C3", "length_angstrom": 1.545}
{"bond": "C3-S4", "length_angstrom": 1.816}
{"bond": "C3-C5", "length_angstrom": 1.524}
{"bond": "C5-S6", "length_angstrom": 1.800}
{"bond": "S6-C7", "length_angstrom": 1.814}
{"bond": "C7-C8", "length_angstrom": 1.551}
{"bond": "C8-C9", "length_angstrom": 1.473}
{"bond": "C9#N10", "length_angstrom": 1.157}
{"bond": "C8-C11", "length_angstrom": 1.543}
{"bond": "C11-C12", "length_angstrom": 1.519}
{"bond": "C12-C13", "length_angstrom": 1.527}
{"bond": "C13-C14", "length_angstrom": 1.522}
{"bond": "C14-F15", "length_angstrom": 1.381}
{"bond": "C14-S16", "length_angstrom": 1.809}
{"bond": "S16-C17", "length_angstrom": 1.810}
{"bond": "C17-C18", "length_angstrom": 1.521}
{"bond": "C18-C19", "length_angstrom": 1.530}
{"bond": "C19-O20", "length_angstrom": 1.469}
{"bond": "O20-C21", "length_angstrom": 1.336}
{"bond": "C21-F22", "length_angstrom": 1.323}
{"bond": "C21-F23", "length_angstrom": 1.340}
{"bond": "C21-F24", "length_angstrom": 1.342}
{"bond": "C8-C2", "length_angstrom": 1.566}
{"bond": "C19-C13", "length_angstrom": 1.537}
{"bond": "C19-C7", "length_angstrom": 1.546}

{"angle": "C1-C2-C3", "value_degrees": 108.9}
{"angle": "C1-C2-C8", "value_degrees": 112.4}
{"angle": "C3-C2-C8", "value_degrees": 115.2}
{"angle": "C2-C3-S4", "value_degrees": 115.7}
{"angle": "C2-C3-C5", "value_degrees": 113.1}
{"angle": "S4-C3-C5", "value_degrees": 112.4}
{"angle": "C3-C5-S6", "value_degrees": 112.3}
{"angle": "C5-S6-C7", "value_degrees": 95.6}
{"angle": "S6-C7-C8", "value_degrees": 111.8}
{"angle": "S6-C7-C19", "value_degrees": 110.4}
{"angle": "C8-C7-C19", "value_degrees": 115.7}
{"angle": "C7-C8-C9", "value_degrees": 111.3}
{"angle": "C7-C8-C11", "value_degrees": 109.3}
{"angle": "C7-C8-C2", "value_degrees": 111.1}

### C[C@H]1[C@H](S)CS[C@@H]2[C@@]1(C#N)CC[C@H]1[C@@H](F)SCC[C@]12OC(F)(F)F

{"bond": "C1-C2", "length_angstrom": 1.525}
{"bond": "C2-C3", "length_angstrom": 1.543}
{"bond": "C3-S4", "length_angstrom": 1.820}
{"bond": "C3-C5", "length_angstrom": 1.530}
{"bond": "C5-S6", "length_angstrom": 1.794}
{"bond": "S6-C7", "length_angstrom": 1.829}
{"bond": "C7-C8", "length_angstrom": 1.567}
{"bond": "C8-C9", "length_angstrom": 1.475}
{"bond": "C9#N10", "length_angstrom": 1.157}
{"bond": "C8-C11", "length_angstrom": 1.541}
{"bond": "C11-C12", "length_angstrom": 1.517}
{"bond": "C12-C13", "length_angstrom": 1.526}
{"bond": "C13-C14", "length_angstrom": 1.523}
{"bond": "C14-F15", "length_angstrom": 1.381}
{"bond": "C14-S16", "length_angstrom": 1.812}
{"bond": "S16-C17", "length_angstrom": 1.810}
{"bond": "C17-C18", "length_angstrom": 1.525}
{"bond": "C18-C19", "length_angstrom": 1.531}
{"bond": "C19-O20", "length_angstrom": 1.462}
{"bond": "O20-C21", "length_angstrom": 1.339}
{"bond": "C21-F22", "length_angstrom": 1.340}
{"bond": "C21-F23", "length_angstrom": 1.339}
{"bond": "C21-F24", "length_angstrom": 1.322}
{"bond": "C8-C2", "length_angstrom": 1.560}
{"bond": "C19-C13", "length_angstrom": 1.533}
{"bond": "C19-C7", "length_angstrom": 1.565}

{"angle": "C1-C2-C3", "value_degrees": 109.5}
{"angle": "C1-C2-C8", "value_degrees": 112.8}
{"angle": "C3-C2-C8", "value_degrees": 112.6}
{"angle": "C2-C3-S4", "value_degrees": 109.9}
{"angle": "C2-C3-C5", "value_degrees": 114.6}
{"angle": "S4-C3-C5", "value_degrees": 111.0}
{"angle": "C3-C5-S6", "value_degrees": 111.9}
{"angle": "C5-S6-C7", "value_degrees": 102.2}
{"angle": "S6-C7-C8", "value_degrees": 112.7}
{"angle": "S6-C7-C19", "value_degrees": 112.5}
{"angle": "C8-C7-C19", "value_degrees": 114.6}
{"angle": "C7-C8-C9", "value_degrees": 106.4}
{"angle": "C7-C8-C11", "value_degrees": 114.4}
{"angle": "C7-C8-C2", "value_degrees": 109.9}

### C[C@H]1[C@H](S)CS[C@@H]2[C@@]1(C#N)CC[C@@H]1[C@H](F)SCC[C@@]12OC(F)(F)F

{"bond": "C1-C2", "length_angstrom": 1.527}
{"bond": "C2-C3", "length_angstrom": 1.533}
{"bond": "C3-S4", "length_angstrom": 1.824}
{"bond": "C3-C5", "length_angstrom": 1.516}
{"bond": "C5-S6", "length_angstrom": 1.797}
{"bond": "S6-C7", "length_angstrom": 1.819}
{"bond": "C7-C8", "length_angstrom": 1.550}
{"bond": "C8-C9", "length_angstrom": 1.478}
{"bond": "C9#N10", "length_angstrom": 1.157}
{"bond": "C8-C11", "length_angstrom": 1.548}
{"bond": "C11-C12", "length_angstrom": 1.534}
{"bond": "C12-C13", "length_angstrom": 1.524}
{"bond": "C13-C14", "length_angstrom": 1.519}
{"bond": "C14-F15", "length_angstrom": 1.379}
{"bond": "C14-S16", "length_angstrom": 1.805}
{"bond": "S16-C17", "length_angstrom": 1.807}
{"bond": "C17-C18", "length_angstrom": 1.522}
{"bond": "C18-C19", "length_angstrom": 1.533}
{"bond": "C19-O20", "length_angstrom": 1.464}
{"bond": "O20-C21", "length_angstrom": 1.339}
{"bond": "C21-F22", "length_angstrom": 1.320}
{"bond": "C21-F23", "length_angstrom": 1.340}
{"bond": "C21-F24", "length_angstrom": 1.341}
{"bond": "C8-C2", "length_angstrom": 1.570}
{"bond": "C19-C13", "length_angstrom": 1.541}
{"bond": "C19-C7", "length_angstrom": 1.575}

{"angle": "C1-C2-C3", "value_degrees": 111.4}
{"angle": "C1-C2-C8", "value_degrees": 110.0}
{"angle": "C3-C2-C8", "value_degrees": 114.0}
{"angle": "C2-C3-S4", "value_degrees": 112.2}
{"angle": "C2-C3-C5", "value_degrees": 112.8}
{"angle": "S4-C3-C5", "value_degrees": 108.9}
{"angle": "C3-C5-S6", "value_degrees": 112.1}
{"angle": "C5-S6-C7", "value_degrees": 96.8}
{"angle": "S6-C7-C8", "value_degrees": 110.2}
{"angle": "S6-C7-C19", "value_degrees": 111.5}
{"angle": "C8-C7-C19", "value_degrees": 113.2}
{"angle": "C7-C8-C9", "value_degrees": 107.3}
{"angle": "C7-C8-C11", "value_degrees": 110.3}
{"angle": "C7-C8-C2", "value_degrees": 113.2}

### N#C[C@H]1CC[C@H]2[C@H](C[C@@H](N)CCC[C@]2(Cl)/C=N/c2cnoc2)C1

{"bond": "N1#C2", "length_angstrom": 1.157}
{"bond": "C2-C3", "length_angstrom": 1.465}
{"bond": "C3-C4", "length_angstrom": 1.531}
{"bond": "C4-C5", "length_angstrom": 1.525}
{"bond": "C5-C6", "length_angstrom": 1.531}
{"bond": "C6-C7", "length_angstrom": 1.549}
{"bond": "C7-C8", "length_angstrom": 1.541}
{"bond": "C8-C9", "length_angstrom": 1.525}
{"bond": "C9-N10", "length_angstrom": 1.464}
{"bond": "C9-C11", "length_angstrom": 1.522}
{"bond": "C11-C12", "length_angstrom": 1.526}
{"bond": "C12-C13", "length_angstrom": 1.539}
{"bond": "C13-C14", "length_angstrom": 1.541}
{"bond": "C14-Cl15", "length_angstrom": 1.841}
{"bond": "C14-C16", "length_angstrom": 1.506}
{"bond": "C16=N17", "length_angstrom": 1.272}
{"bond": "N17-C18", "length_angstrom": 1.398}
{"bond": "C18:C19", "length_angstrom": 1.422}
{"bond": "C19:N20", "length_angstrom": 1.305}
{"bond": "N20:O21", "length_angstrom": 1.392}
{"bond": "O21:C22", "length_angstrom": 1.341}
{"bond": "C7-C23", "length_angstrom": 1.533}
{"bond": "C23-C3", "length_angstrom": 1.532}
{"bond": "C14-C6", "length_angstrom": 1.539}
{"bond": "C22:C18", "length_angstrom": 1.360}

{"angle": "N1-C2-C3", "value_degrees": 178.9}
{"angle": "C2-C3-C4", "value_degrees": 110.8}
{"angle": "C2-C3-C23", "value_degrees": 110.6}
{"angle": "C4-C3-C23", "value_degrees": 110.5}
{"angle": "C3-C4-C5", "value_degrees": 110.9}
{"angle": "C4-C5-C6", "value_degrees": 110.5}
{"angle": "C5-C6-C7", "value_degrees": 109.8}
{"angle": "C5-C6-C14", "value_degrees": 113.9}
{"angle": "C7-C6-C14", "value_degrees": 115.1}
{"angle": "C6-C7-C8", "value_degrees": 115.3}
{"angle": "C6-C7-C23", "value_degrees": 107.5}
{"angle": "C8-C7-C23", "value_degrees": 110.7}
{"angle": "C7-C8-C9", "value_degrees": 114.6}
{"angle": "C8-C9-N10", "value_degrees": 107.9}

### N#C[C@H]1CC[C@@H]2[C@H](C[C@@H](N)CCC[C@@]2(Cl)/C=N\c2cnoc2)C1

{"bond": "N1#C2", "length_angstrom": 1.157}
{"bond": "C2-C3", "length_angstrom": 1.463}
{"bond": "C3-C4", "length_angstrom": 1.546}
{"bond": "C4-C5", "length_angstrom": 1.531}
{"bond": "C5-C6", "length_angstrom": 1.528}
{"bond": "C6-C7", "length_angstrom": 1.545}
{"bond": "C7-C8", "length_angstrom": 1.543}
{"bond": "C8-C9", "length_angstrom": 1.525}
{"bond": "C9-N10", "length_angstrom": 1.462}
{"bond": "C9-C11", "length_angstrom": 1.524}
{"bond": "C11-C12", "length_angstrom": 1.529}
{"bond": "C12-C13", "length_angstrom": 1.543}
{"bond": "C13-C14", "length_angstrom": 1.543}
{"bond": "C14-Cl15", "length_angstrom": 1.819}
{"bond": "C14-C16", "length_angstrom": 1.531}
{"bond": "C16=N17", "length_angstrom": 1.271}
{"bond": "N17-C18", "length_angstrom": 1.399}
{"bond": "C18:C19", "length_angstrom": 1.424}
{"bond": "C19:N20", "length_angstrom": 1.307}
{"bond": "N20:O21", "length_angstrom": 1.385}
{"bond": "O21:C22", "length_angstrom": 1.348}
{"bond": "C7-C23", "length_angstrom": 1.535}
{"bond": "C23-C3", "length_angstrom": 1.530}
{"bond": "C14-C6", "length_angstrom": 1.535}
{"bond": "C22:C18", "length_angstrom": 1.357}

{"angle": "N1-C2-C3", "value_degrees": 178.8}
{"angle": "C2-C3-C4", "value_degrees": 111.0}
{"angle": "C2-C3-C23", "value_degrees": 111.6}
{"angle": "C4-C3-C23", "value_degrees": 109.9}
{"angle": "C3-C4-C5", "value_degrees": 111.2}
{"angle": "C4-C5-C6", "value_degrees": 111.1}
{"angle": "C5-C6-C7", "value_degrees": 111.5}
{"angle": "C5-C6-C14", "value_degrees": 112.6}
{"angle": "C7-C6-C14", "value_degrees": 112.8}
{"angle": "C6-C7-C8", "value_degrees": 112.0}
{"angle": "C6-C7-C23", "value_degrees": 110.8}
{"angle": "C8-C7-C23", "value_degrees": 110.3}
{"angle": "C7-C8-C9", "value_degrees": 113.9}
{"angle": "C8-C9-N10", "value_degrees": 108.4}